Electron affinities of radicals, calculated (isolated molecules, 298.15 K, ±2 kJ/mol):

{"radical": "N#C[CH]NC(=O)NCF", "anion": "N#C[CH-]NC(=O)NCF", "electron_affinity_kj_per_mol": 205}
{"radical": "CSCNC(=O)NC[S]", "anion": "CSCNC(=O)NC[S-]", "electron_affinity_kj_per_mol": 272}
{"radical": "CSC[N]C(=O)NCS", "anion": "CSC[N-]C(=O)NCS", "electron_affinity_kj_per_mol": 288}
{"radical": "CSC[N]C(=O)NCO", "anion": "CSC[N-]C(=O)NCO", "electron_affinity_kj_per_mol": 289}
{"radical": "CSCNC(=O)[N]CO", "anion": "CSCNC(=O)[N-]CO", "electron_affinity_kj_per_mol": 290}
{"radical": "CSCNC(=O)[N]CS", "anion": "CSCNC(=O)[N-]CS", "electron_affinity_kj_per_mol": 292}
{"radical": "CSCNC(=O)NC[O]", "anion": "CSCNC(=O)NC[O-]", "electron_affinity_kj_per_mol": 292}
{"radical": "N#CCNC(=O)[N]CF", "anion": "N#CCNC(=O)[N-]CF", "electron_affinity_kj_per_mol": 319}
{"radical": "N#CC[N]C(=O)NCF", "anion": "N#CC[N-]C(=O)NCF", "electron_affinity_kj_per_mol": 331}